## Geometry (computed, isolated molecules, Å, at the energy minimum)

### C[C@H]1[C@H]2NCS[C@H]2CC[C@H]1Br, C8H14BrNS

Rotational constants (GHz): 1.169, 0.487, 0.464

25
C[C@H]1[C@H]2NCS[C@H]2CC[C@H]1Br C8H14BrNS
C 0.00 2.15 1.32
C -0.60 0.99 0.54
C 0.26 0.59 -0.66
N 1.67 0.35 -0.35
C 2.29 -0.07 -1.58
S 1.07 -1.10 -2.54
C -0.28 -0.64 -1.41
C -0.64 -1.78 -0.47
C -1.62 -1.31 0.61
C -1.04 -0.17 1.42
Br 0.40 -0.85 2.58
H 0.96 1.88 1.75
H -0.66 2.47 2.12
H 0.17 3.00 0.66
H -1.54 1.34 0.11
H 0.25 1.43 -1.36
H 1.74 -0.38 0.34
H 3.18 -0.66 -1.39
H 2.54 0.79 -2.19
H -1.15 -0.36 -2.01
H -1.07 -2.61 -1.04
H 0.26 -2.17 0.01
H -2.53 -0.94 0.14
H -1.90 -2.14 1.26
H -1.77 0.19 2.15

### C[C@H]1[C@@H]2NCS[C@H]2CC[C@H]1Br, C8H14BrNS

Rotational constants (GHz): 1.215, 0.456, 0.403

25
C[C@H]1[C@@H]2NCS[C@H]2CC[C@H]1Br C8H14BrNS
C 0.04 2.48 0.24
C -0.32 1.09 -0.26
C 0.66 0.02 0.17
N 2.05 0.29 -0.15
C 2.79 -0.89 0.25
S 1.71 -2.39 -0.05
C 0.30 -1.33 -0.44
C -1.06 -1.80 0.05
C -2.10 -0.75 -0.36
C -1.74 0.66 0.12
Br -2.02 0.74 2.07
H 0.99 2.80 -0.18
H 0.14 2.48 1.33
H -0.73 3.20 -0.03
H -0.33 1.11 -1.36
H 0.61 -0.08 1.26
H 2.13 0.40 -1.16
H 3.71 -0.99 -0.30
H 3.00 -0.85 1.32
H 0.25 -1.21 -1.53
H -1.33 -2.76 -0.38
H -1.04 -1.91 1.13
H -3.09 -1.02 -0.00
H -2.15 -0.70 -1.46
H -2.46 1.38 -0.26

### Clc1cccc2ccc(Br)cc12, C10H6BrCl

Rotational constants (GHz): 1.098, 0.347, 0.264

18
Clc1cccc2ccc(Br)cc12 C10H6BrCl
Cl -1.57 -2.92 -0.34
C -1.04 -1.47 0.43
C -1.44 -1.22 1.71
C -1.02 -0.04 2.36
C -0.21 0.86 1.72
C 0.20 0.62 0.39
C 1.04 1.54 -0.30
C 1.44 1.30 -1.59
C 1.01 0.13 -2.24
Br 1.57 -0.17 -4.02
C 0.21 -0.79 -1.62
C -0.21 -0.56 -0.29
H -2.07 -1.93 2.22
H -1.34 0.14 3.38
H 0.11 1.76 2.21
H 1.36 2.43 0.21
H 2.08 2.00 -2.11
H -0.11 -1.68 -2.14

### CC(=O)N[C@H]1CCS[C@@](CC(F)(F)F)(C(=O)Nc2nncs2)[C@H]1Cl, C12H14ClF3N4O2S2

Rotational constants (GHz): 0.256, 0.139, 0.114

38
CC(=O)N[C@H]1CCS[C@@](CC(F)(F)F)(C(=O)Nc2nncs2)[C@H]1Cl C12H14ClF3N4O2S2
C 2.34 4.27 1.59
C 2.29 2.87 1.06
O 2.90 2.52 0.06
N 1.55 1.98 1.80
C 1.36 0.64 1.32
C 1.18 -0.34 2.47
C 1.12 -1.77 1.98
S -0.29 -2.09 0.89
C -0.01 -0.79 -0.36
C 1.19 -1.05 -1.28
C 1.24 -2.42 -1.92
F 0.03 -2.86 -2.29
F 2.01 -2.39 -3.01
F 1.77 -3.35 -1.11
C -1.25 -0.64 -1.26
O -1.17 -0.01 -2.30
N -2.41 -1.20 -0.84
C -3.62 -1.06 -1.51
N -4.70 -1.56 -0.99
N -5.79 -1.34 -1.79
C -5.48 -0.69 -2.87
S -3.81 -0.27 -3.02
C 0.21 0.59 0.30
Cl -1.29 1.18 1.09
H 2.23 4.97 0.76
H 3.32 4.44 2.04
H 1.58 4.47 2.34
H 0.90 2.34 2.47
H 2.27 0.39 0.78
H 2.03 -0.22 3.14
H 0.27 -0.10 3.03
H 0.98 -2.46 2.81
H 2.04 -2.05 1.46
H 2.13 -0.93 -0.75
H 1.16 -0.32 -2.08
H -2.47 -1.62 0.08
H -6.21 -0.42 -3.62
H 0.41 1.31 -0.49

### CC(=O)N[C@H]1CCS[C@@](CC(F)(F)F)(C(=O)Nc2nncs2)[C@@H]1Cl, C12H14ClF3N4O2S2

Rotational constants (GHz): 0.215, 0.180, 0.121

38
CC(=O)N[C@H]1CCS[C@@](CC(F)(F)F)(C(=O)Nc2nncs2)[C@@H]1Cl C12H14ClF3N4O2S2
C -3.33 -2.74 -1.17
C -2.69 -2.37 0.15
O -2.84 -3.04 1.16
N -1.96 -1.22 0.15
C -1.29 -0.79 1.36
C 0.03 -1.53 1.58
C 0.86 -0.87 2.66
S 1.53 0.74 2.15
C 0.25 1.27 0.95
C 0.19 2.81 0.91
C 1.35 3.52 0.26
F 2.54 3.15 0.75
F 1.24 4.84 0.45
F 1.39 3.32 -1.07
C 0.49 0.77 -0.49
O -0.42 0.77 -1.31
N 1.75 0.38 -0.79
C 2.17 0.01 -2.05
N 3.40 -0.37 -2.24
N 3.64 -0.68 -3.56
C 2.58 -0.53 -4.29
S 1.17 0.01 -3.46
C -1.15 0.75 1.36
Cl -1.60 1.40 2.96
H -2.95 -2.15 -2.00
H -3.16 -3.79 -1.36
H -4.40 -2.58 -1.08
H -1.75 -0.75 -0.71
H -1.96 -1.05 2.18
H 0.59 -1.58 0.65
H -0.22 -2.55 1.87
H 1.74 -1.47 2.90
H 0.28 -0.73 3.57
H -0.70 3.12 0.37
H 0.12 3.18 1.93
H 2.44 0.36 -0.05
H 2.57 -0.73 -5.35
H -1.87 1.16 0.66

### C[C@H](CCCl)OC(=O)CC#N, C7H10ClNO2

Rotational constants (GHz): 1.141, 0.559, 0.404

21
C[C@H](CCCl)OC(=O)CC#N C7H10ClNO2
C -1.40 -1.79 -0.37
C -0.35 -0.94 0.29
C -0.81 -0.35 1.61
C 0.27 0.49 2.27
Cl -0.28 1.07 3.86
O -0.04 0.20 -0.56
C 0.84 -0.01 -1.54
O 1.35 -1.06 -1.81
C 1.08 1.27 -2.32
C 1.25 2.43 -1.45
N 1.39 3.33 -0.75
H -2.31 -1.21 -0.54
H -1.65 -2.64 0.27
H -1.04 -2.18 -1.32
H 0.57 -1.51 0.42
H -1.70 0.26 1.45
H -1.08 -1.17 2.28
H 1.18 -0.09 2.44
H 0.51 1.37 1.68
H 1.97 1.13 -2.93
H 0.23 1.43 -2.98